**Electron affinities of radicals (calculated, gas phase, 298.15 K, from a machine-learned potential, ±2 kJ/mol)**

| radical | anion | electron affinity (kJ/mol) |
| --- | --- | --- |
| [CH2]C(=O)CC(C)CC#N | [CH2-]C(=O)CC(C)CC#N | 219 |
| CC(=O)[CH]C(C)CC#N | CC(=O)[CH-]C(C)CC#N | 221 |
| CC(=O)CC(C)[CH]C#N | CC(=O)CC(C)[CH-]C#N | 156 |